Bonds broken and formed (calculated, gas phase, 298.15 K, bond dissociation enthalpies in kJ/mol, from a machine-learned potential, ±1.7 kJ/mol)

C=CCP + N -> NCP + C=C
Broken: C-C in C=CCP 404.9, N-H in N 448.6
Formed: C-N in NCP 336.0, C-H in C=C 462.1
ΔH = 853.5 - 798.1 = 55.4 kJ/mol